## Bonds broken and formed, calculated (gas phase, 298.15 K, bond dissociation enthalpies in kJ/mol, ±2 kJ/mol)

COC(=O)CNCBr + methane, C → CC(=O)CNCBr + methanol, CO
Broken: C-O in COC(=O)CNCBr 426, C-H in methane, C 438
Formed: C-C in CC(=O)CNCBr 364, O-H in methanol, CO 438
ΔH = 864 - 802 = 62 kJ/mol

CN(C=CCl)CC(=O)O + hydrogen bromide, Br → ClC=CBr + CNCC(=O)O
Broken: C-N in CN(C=CCl)CC(=O)O 394, Br-H in hydrogen bromide, Br 365
Formed: C-Br in ClC=CBr 334, N-H in CNCC(=O)O 396
ΔH = 759 - 730 = 29 kJ/mol

CN=CCCc1ccccc1 + chlorine, ClCl → hydrogen chloride, Cl + CN=C(Cl)CCc1ccccc1
Broken: H-C in CN=CCCc1ccccc1 404, Cl-Cl in chlorine, ClCl 242
Formed: H-Cl in hydrogen chloride, Cl 431, C-Cl in CN=C(Cl)CCc1ccccc1 365
ΔH = 646 - 796 = -150 kJ/mol

O=CC(C=CCl)c1cccs1 + hydrogen, [H][H] → vinyl chloride, C=CCl + O=CCc1cccs1
Broken: C-C in O=CC(C=CCl)c1cccs1 333, H-H in hydrogen, [H][H] 435
Formed: C-H in vinyl chloride, C=CCl 469, C-H in O=CCc1cccs1 329
ΔH = 768 - 798 = -30 kJ/mol

OCCCCc1ccccc1 + chlorine, ClCl → ClCCCc1ccccc1 + OCCl
Broken: C-C in OCCCCc1ccccc1 362, Cl-Cl in chlorine, ClCl 242
Formed: C-Cl in ClCCCc1ccccc1 360, C-Cl in OCCl 348
ΔH = 604 - 708 = -104 kJ/mol